Calculated positions (pm), relaxed molecules. Atoms in no particular order

33
C14H15ClO2S
C 241.2 23.2 -204.2
C 26.0 325.6 186.6
C -246.9 -170.3 100.5
H 346.2 7.6 -224.1
O -165.9 -103.2 5.1
C 174.7 -51.5 -107.8
H -38.7 -107.6 242.9
C -29.8 65.2 -155.9
Cl 252.9 213.2 -395.7
H -17.2 216.1 -309.1
H -178.3 406.0 202.7
O 17.6 -242.8 33.7
C -13.9 -319.9 -81.4
H -205.5 -267.8 126.1
H -259.0 -111.2 191.6
S -170.3 162.8 189.4
H 29.9 -417.7 -65.0
C -110.3 322.9 194.6
H 119.2 -69.3 177.3
H -121.7 -329.4 -94.2
H -344.2 -183.0 53.9
C 12.5 -50.9 165.0
C -12.1 95.9 177.5
H -134.7 81.5 -136.4
C 81.8 195.3 176.9
H 187.7 175.0 169.1
H 228.4 -126.8 -51.8
H 28.6 -275.5 -171.6
H 83.8 416.6 187.6
C 35.6 140.8 -252.5
C 39.0 -31.3 -83.3
C -27.5 -109.4 28.5
C 170.6 119.0 -275.7

Bonds of each atom but hydrogen, with their lengths:
C1: H4 108.0, C6 138.9, C33 138.8
C2: C18 136.6, C25 142.1, H29 107.8
C3: O5 142.0, H14 109.0, H15 109.3, H21 108.6
O5: C3 142.0, C32 140.5
C6: C1 138.9, H27 108.1, C31 139.4
C8: H24 107.9, C30 139.0, C31 139.0
Cl9: C33 173.3
O12: C13 142.1, C32 140.9
C13: O12 142.1, H17 108.4, H20 109.0, H28 109.1
S16: C18 171.1, C23 172.2
C18: C2 136.6, H11 107.7, S16 171.1
C22: H7 109.1, H19 109.0, C23 149.4, C32 153.8
C23: S16 172.2, C22 149.4, C25 136.7
C25: C2 142.1, C23 136.7, H26 108.1
C30: C8 139.0, H10 108.0, C33 138.7
C31: C6 139.4, C8 139.0, C32 151.7
C32: O5 140.5, O12 140.9, C22 153.8, C31 151.7
C33: C1 138.8, Cl9 173.3, C30 138.7

Aromatic bonds: C1:C6, C1:C33, C2:C18, C2:C25, C6:C31, C8:C30, C8:C31, S16:C18, S16:C23, C23:C25, C30:C33

SMILES: COC(Cc1cccs1)(OC)c1ccc(Cl)cc1

Atoms in the order of the SMILES: C13, O12, C32, C22, C23, C25, C2, C18, S16, O5, C3, C31, C6, C1, C33, Cl9, C30, C8

---

19
C6H11NO
H 237.7 -211.8 88.0
H 44.6 58.4 -184.0
C 247.6 -104.8 105.7
H 239.7 -84.5 212.4
H -100.9 250.3 -255.3
C -21.3 -152.4 156.8
H 16.8 -251.7 133.2
C -261.3 156.4 -159.4
C -19.6 107.9 -110.3
N -67.8 12.0 -12.6
H 44.3 182.6 -61.9
H 344.6 -71.8 70.1
H -129.7 -155.5 159.4
H -293.7 84.2 -86.0
H -336.3 210.8 -214.9
C 19.1 -52.2 53.3
O 152.0 -30.6 31.3
C -131.8 177.5 -181.1
H 16.3 -124.8 255.2

Bonds of each atom but hydrogen, with their lengths:
C3: H1 108.9, H4 108.9, H12 108.5, O17 142.1
C6: H7 108.9, H13 108.5, C16 149.6, H19 108.9
C8: H14 107.9, H15 108.0, C18 133.0
C9: H2 109.6, N10 145.1, H11 109.6, C18 149.8
N10: C9 145.1, C16 126.6
C16: C6 149.6, N10 126.6, O17 136.4
O17: C3 142.1, C16 136.4
C18: H5 108.4, C8 133.0, C9 149.8

Double bonds: C8=C18, N10=C16

N10=C16 Z: C9 and O17 on the same side

SMILES: C=CC/N=C(/C)OC

Atoms in the order of the SMILES: C8, C18, C9, N10, C16, C6, O17, C3

---

14
C6H5FO2
C 60.9 158.3 -26.4
C -41.8 73.1 -15.7
F 285.4 210.7 -51.6
H 96.6 -77.5 158.2
C 200.2 116.4 -8.5
C -155.5 -142.9 -16.3
H 44.6 262.5 -49.2
H -352.0 -242.3 -69.1
H -142.1 111.7 -28.8
O 2.7 -97.7 150.3
H 48.5 -117.3 -49.9
C -29.4 -75.1 14.1
C -260.2 -194.9 -45.0
O 242.2 15.1 38.0

Bonds of each atom but hydrogen, with their lengths:
C1: C2 133.9, C5 146.6, H7 107.9
C2: C1 133.9, H9 108.3, C12 151.7
F3: C5 134.2
C5: C1 146.6, F3 134.2, O14 119.1
C6: C12 146.4, C13 120.4
O10: H4 96.4, C12 141.7
C12: C2 151.7, C6 146.4, O10 141.7, H11 109.3
C13: C6 120.4, H8 106.1
O14: C5 119.1

Double bonds: C1=C2, C5=O14
Triple bond: C6#C13

C12 [C@H]: H11, O10, C2 anticlockwise seen from C6
C2=C1 Z: C12 and C5 on the same side

SMILES: C#C[C@H](O)/C=C\C(=O)F

Atoms in the order of the SMILES: C13, C6, C12, O10, C2, C1, C5, O14, F3

---

17
C4H8N2O3
H -13.5 187.8 6.0
C -122.2 -122.5 -9.6
H 18.4 -160.7 148.3
N 183.4 38.3 118.3
C -25.7 -75.6 97.4
H -110.6 130.6 -211.1
H -71.8 -193.7 -75.9
H -16.0 -19.7 -218.6
O 199.3 -29.4 218.3
O -172.9 -14.4 -85.0
C -66.8 50.8 -151.7
H -77.8 -13.4 170.9
H 118.0 150.8 -107.2
O 252.1 133.1 84.2
N 80.4 0.8 32.4
C 33.4 109.0 -53.9
H -207.3 -171.6 36.9

Bonds of each atom but hydrogen, with their lengths:
C2: C5 151.5, H7 109.6, O10 141.2, H17 108.7
N4: O9 121.8, O14 121.9, N15 139.3
C5: C2 151.5, H3 108.5, H12 109.5, N15 146.0
O9: N4 121.8
O10: C2 141.2, C11 141.3
C11: H6 108.7, H8 109.7, O10 141.3, C16 151.6
O14: N4 121.9
N15: N4 139.3, C5 146.0, C16 146.2
C16: H1 109.5, C11 151.6, H13 108.4, N15 146.2

Double bond: N4=O9

SMILES: O=[N+]([O-])N1CCOCC1

Atoms in the order of the SMILES: O9, N4, O14, N15, C16, C11, O10, C2, C5